Conformers (computed, isolated molecules, atoms numbered as in the SMILES, hydrogens last, ±0.1 kcal/mol)

**CC(=O)O[C@@H](c1ncncn1)c1nccnn1**

| conformer | shape | ΔE (kcal/mol) |
| --- | --- | --- |
| 1 | C1-C2-O4-C5 -175°; C2-O4-C5-C6 75°; O4-C5-C6-N7 179°; O4-C5-C12-N13 -80° | 0.00 |
| 2 | C1-C2-O4-C5 -173°; C2-O4-C5-C6 73°; O4-C5-C6-N7 -176°; O4-C5-C12-N13 88° | 0.06 |
| 3 | C1-C2-O4-C5 173°; C2-O4-C5-C6 164°; O4-C5-C6-N7 89°; O4-C5-C12-N13 179° | 0.66 |
| 4 | C1-C2-O4-C5 -176°; C2-O4-C5-C6 -47°; O4-C5-C6-N7 133°; O4-C5-C12-N13 -27° | 2.39 |

**COc1ccc(/C=N/OC(=O)CCC(=O)O)cc1**

| conformer | shape | ΔE (kcal/mol) |
| --- | --- | --- |
| 1 | C1-O2-C3-C4 180°; C5-C6-C7-N8 -3°; C7-N8-O9-C10 179°; N8-O9-C10-O11 -177°; O9-C10-C12-C13 177° | 0.00 |
| 2 | C1-O2-C3-C4 0°; C5-C6-C7-N8 1°; C7-N8-O9-C10 175°; N8-O9-C10-O11 -3°; O9-C10-C12-C13 167° | 0.08 |
| 3 | C1-O2-C3-C4 180°; C5-C6-C7-N8 0°; C7-N8-O9-C10 -180°; N8-O9-C10-O11 0°; O9-C10-C12-C13 179° | 0.53 |
| 4 | C1-O2-C3-C4 180°; C5-C6-C7-N8 178°; C7-N8-O9-C10 178°; N8-O9-C10-O11 180°; O9-C10-C12-C13 -178° | 0.53 |
| 5 | C1-O2-C3-C4 -180°; C5-C6-C7-N8 0°; C7-N8-O9-C10 175°; N8-O9-C10-O11 -2°; O9-C10-C12-C13 169° | 1.44 |

**COc1ccc(/C=N\OC(=O)CCC(=O)O)cc1**

| conformer | shape | ΔE (kcal/mol) |
| --- | --- | --- |
| 1 | C1-O2-C3-C4 -179°; C5-C6-C7-N8 180°; C7-N8-O9-C10 179°; N8-O9-C10-O11 179°; O9-C10-C12-C13 -177° | 0.00 |
| 2 | C1-O2-C3-C4 -179°; C5-C6-C7-N8 -7°; C7-N8-O9-C10 168°; N8-O9-C10-O11 -8°; O9-C10-C12-C13 162° | 1.29 |
| 3 | C1-O2-C3-C4 0°; C5-C6-C7-N8 -173°; C7-N8-O9-C10 -178°; N8-O9-C10-O11 3°; O9-C10-C12-C13 -167° | 1.31 |
| 4 | C1-O2-C3-C4 -1°; C5-C6-C7-N8 -152°; C7-N8-O9-C10 -175°; N8-O9-C10-O11 9°; O9-C10-C12-C13 39° | 1.78 |

**FC(F)(F)OC[C@@H](Br)OC(F)(F)F**

| conformer | shape | ΔE (kcal/mol) |
| --- | --- | --- |
| 1 | F1-C2-O5-C6 177°; C2-O5-C6-C7 -98°; O5-C6-C7-Br8 177°; C6-C7-O9-C10 145°; C7-O9-C10-F11 178° | 0.00 |
| 2 | F1-C2-O5-C6 179°; C2-O5-C6-C7 177°; O5-C6-C7-Br8 172°; C6-C7-O9-C10 146°; C7-O9-C10-F11 -61° | 0.19 |
| 3 | F1-C2-O5-C6 -61°; C2-O5-C6-C7 -179°; O5-C6-C7-Br8 63°; C6-C7-O9-C10 141°; C7-O9-C10-F11 -63° | 1.35 |
| 4 | F1-C2-O5-C6 152°; C2-O5-C6-C7 88°; O5-C6-C7-Br8 166°; C6-C7-O9-C10 151°; C7-O9-C10-F11 65° | 1.76 |